**Calculated bond dissociation enthalpies of C#CCOc1cccc(CO)c1 (gas phase, 298.15 K, from a machine-learned potential, ±0.5 kcal/mol)**

bond	radicals formed	bond dissociation enthalpy (kcal/mol)
C-O	C#C[CH2] + [O]c1cccc(CO)c1	52.6
C-O	C#CCOc1cccc([CH2])c1 + [OH]	81.5
C-H	C#CCOc1cccc([CH]O)c1 + [H]	83.3
C-H	C#C[CH]Oc1cccc(CO)c1 + [H]	86.4
C-C	C#CCOc1c[c]ccc1 + [CH2]O	99.3
C-O	C#CC[O] + OCc1c[c]ccc1	102.2
O-H	C#CCOc1cccc(C[O])c1 + [H]	105.0
C-H	C#CCOc1c[c]cc(CO)c1 + [H]	112.6
C-H	C#CCOc1[c]c(CO)ccc1 + [H]	113.1
C-H	C#CCOc1[c]ccc(CO)c1 + [H]	113.2
C-H	C#CCOc1cc[c]c(CO)c1 + [H]	113.7
C-C	[C]#C + [CH2]Oc1cccc(CO)c1	119.9
C-H	[C]#CCOc1cccc(CO)c1 + [H]	133.4